Relaxed molecules: computed positions (Å); atoms in the order of the SMILES, hydrogens last

NCO[SiH2]Cc1ccccc1

N1: at (1.931, 2.504, 1.494)
C2: at (1.302, 1.275, 1.146)
O3: at (2.148, 0.435, 0.345)
Si4: at (1.995, -1.190, 0.253)
C5: at (0.736, -1.704, -1.037)
C6: at (-0.554, -0.964, -0.829)
C7: at (-0.847, 0.181, -1.571)
C8: at (-2.007, 0.911, -1.332)
C9: at (-2.895, 0.507, -0.342)
C10: at (-2.616, -0.633, 0.404)
C11: at (-1.455, -1.360, 0.163)
H12: at (2.158, 3.035, 0.665)
H13: at (2.789, 2.337, 2.000)
H14: at (1.039, 0.739, 2.060)
H15: at (0.392, 1.487, 0.586)
H16: at (3.321, -1.736, -0.090)
H17: at (1.549, -1.710, 1.567)
H18: at (1.139, -1.500, -2.031)
H19: at (0.585, -2.784, -0.962)
H20: at (-0.156, 0.505, -2.339)
H21: at (-2.215, 1.794, -1.919)
H22: at (-3.796, 1.072, -0.154)
H23: at (-3.301, -0.958, 1.174)
H24: at (-1.243, -2.244, 0.750)

Bonds of each atom but hydrogen, with their lengths:
N1: C2 1.424, H12 1.010, H13 1.010
C2: N1 1.424, O3 1.436, H14 1.092, H15 1.089
O3: C2 1.436, Si4 1.635
Si4: O3 1.635, C5 1.874, H16 1.474, H17 1.482
C5: Si4 1.874, C6 1.502, H18 1.092, H19 1.093
C6: C5 1.502, C7 1.396, C11 1.397
C7: C6 1.396, C8 1.391, H20 1.083
C8: C7 1.391, C9 1.390, H21 1.081
C9: C8 1.390, C10 1.391, H22 1.080
C10: C9 1.391, C11 1.391, H23 1.081
C11: C6 1.397, C10 1.391, H24 1.082

Aromatic bonds: C6:C7, C6:C11, C7:C8, C8:C9, C9:C10, C10:C11

C/C(O)=C/C(=O)CC(C)(C)C

C1: at (2.037, -3.254, -1.507)
C2: at (1.208, -2.033, -1.695)
O3: at (0.464, -2.058, -2.790)
C4: at (1.196, -0.976, -0.834)
C5: at (0.359, 0.172, -1.086)
O6: at (-0.366, 0.236, -2.094)
C7: at (0.357, 1.309, -0.099)
C8: at (-0.773, 1.231, 0.952)
C9: at (-0.633, 2.449, 1.862)
C10: at (-0.646, -0.038, 1.793)
C11: at (-2.141, 1.263, 0.275)
H12: at (2.675, -3.398, -2.378)
H13: at (2.650, -3.176, -0.615)
H14: at (1.387, -4.126, -1.426)
H15: at (-0.032, -1.195, -2.798)
H16: at (1.822, -1.004, 0.043)
H17: at (0.242, 2.233, -0.666)
H18: at (1.316, 1.339, 0.423)
H19: at (-1.416, 2.448, 2.621)
H20: at (-0.719, 3.375, 1.291)
H21: at (0.333, 2.450, 2.371)
H22: at (-1.413, -0.051, 2.567)
H23: at (0.329, -0.088, 2.282)
H24: at (-0.765, -0.934, 1.185)
H25: at (-2.293, 0.397, -0.366)
H26: at (-2.927, 1.273, 1.032)
H27: at (-2.249, 2.155, -0.343)

Bonds of each atom but hydrogen, with their lengths:
C1: C2 1.488, H12 1.089, H13 1.085, H14 1.091
C2: C1 1.488, O3 1.324, C4 1.363
O3: C2 1.324, H15 0.995
C4: C2 1.363, C5 1.443, H16 1.078
C5: C4 1.443, O6 1.243, C7 1.506
O6: C5 1.243
C7: C5 1.506, C8 1.545, H17 1.090, H18 1.092
C8: C7 1.545, C9 1.527, C10 1.528, C11 1.527
C9: C8 1.527, H19 1.090, H20 1.091, H21 1.092
C10: C8 1.528, H22 1.090, H23 1.092, H24 1.089
C11: C8 1.527, H25 1.088, H26 1.091, H27 1.091

Double bonds: C2=C4, C5=O6

C2=C4 Z: O3 and C5 on the same side

C=C/C=C/C(=C)c1ccc([N+](=O)[O-])cc1

C1: at (4.213, 0.159, 0.806)
C2: at (3.283, -0.643, 1.338)
C3: at (1.882, -0.590, 0.970)
C4: at (0.945, -1.397, 1.501)
C5: at (-0.469, -1.368, 1.152)
C6: at (-1.349, -2.206, 1.724)
C7: at (-0.928, -0.380, 0.138)
C8: at (-1.338, 0.895, 0.532)
C9: at (-1.773, 1.822, -0.405)
C10: at (-1.785, 1.453, -1.741)
N11: at (-2.246, 2.424, -2.740)
O12: at (-2.246, 2.076, -3.912)
O13: at (-2.602, 3.523, -2.340)
C14: at (-1.377, 0.199, -2.168)
C15: at (-0.944, -0.715, -1.217)
H16: at (5.249, 0.096, 1.102)
H17: at (3.950, 0.898, 0.061)
H18: at (3.568, -1.376, 2.084)
H19: at (1.598, 0.145, 0.225)
H20: at (1.237, -2.131, 2.244)
H21: at (-1.026, -2.927, 2.463)
H22: at (-2.397, -2.182, 1.464)
H23: at (-1.319, 1.159, 1.580)
H24: at (-2.101, 2.808, -0.121)
H25: at (-1.403, -0.043, -3.218)
H26: at (-0.620, -1.700, -1.523)

Bonds of each atom but hydrogen, with their lengths:
C1: C2 1.338, H16 1.079, H17 1.082
C2: C1 1.338, C3 1.449, H18 1.084
C3: C2 1.449, C4 1.346, H19 1.084
C4: C3 1.346, C5 1.457, H20 1.084
C5: C4 1.457, C6 1.343, C7 1.488
C6: C5 1.343, H21 1.082, H22 1.080
C7: C5 1.488, C8 1.396, C15 1.396
C8: C7 1.396, C9 1.388, H23 1.081
C9: C8 1.388, C10 1.386, H24 1.077
C10: C9 1.386, N11 1.467, C14 1.386
N11: C10 1.467, O12 1.223, O13 1.223
O12: N11 1.223
O13: N11 1.223
C14: C10 1.386, C15 1.388, H25 1.078
C15: C7 1.396, C14 1.388, H26 1.081

Double bonds: C1=C2, C3=C4, C5=C6, N11=O12
Aromatic bonds: C7:C8, C7:C15, C8:C9, C9:C10, C10:C14, C14:C15

C3=C4 E: C2 and C5 on opposite sides

CC(=O)N[C@H](O)C(=O)CO

C1: at (2.261, 2.162, 1.146)
C2: at (1.304, 1.011, 1.287)
O3: at (1.185, 0.378, 2.329)
N4: at (0.568, 0.691, 0.197)
C5: at (-0.397, -0.366, 0.301)
O6: at (0.172, -1.600, 0.641)
C7: at (-1.101, -0.531, -1.034)
O8: at (-1.046, 0.331, -1.885)
C9: at (-1.881, -1.796, -1.255)
O10: at (-2.570, -1.762, -2.472)
H11: at (3.250, 1.833, 1.454)
H12: at (2.304, 2.550, 0.131)
H13: at (1.946, 2.955, 1.820)
H14: at (0.638, 1.188, -0.675)
H15: at (-1.148, -0.087, 1.052)
H16: at (0.578, -1.454, 1.506)
H17: at (-2.574, -1.928, -0.419)
H18: at (-1.175, -2.630, -1.214)
H19: at (-2.312, -0.943, -2.910)

Bonds of each atom but hydrogen, with their lengths:
C1: C2 1.504, H11 1.087, H12 1.087, H13 1.087
C2: C1 1.504, O3 1.225, N4 1.354
O3: C2 1.225
N4: C2 1.354, C5 1.435, H14 1.006
C5: N4 1.435, O6 1.401, C7 1.518, H15 1.098
O6: C5 1.401, H16 0.967
C7: C5 1.518, O8 1.213, C9 1.502
O8: C7 1.213
C9: C7 1.502, O10 1.399, H17 1.094, H18 1.093
O10: C9 1.399, H19 0.964

Double bonds: C2=O3, C7=O8

C5 [C@H]: H15, O6, C7 anticlockwise seen from N4

C/C(O)=C/[N+](=O)[O-]

C1: at (0.421, -1.566, -0.822)
C2: at (-0.153, -0.276, -0.354)
O3: at (-1.228, 0.108, -1.022)
C4: at (0.403, 0.413, 0.672)
N5: at (-0.136, 1.640, 1.138)
O6: at (0.421, 2.194, 2.071)
O7: at (-1.151, 2.103, 0.580)
H8: at (-0.326, -2.351, -0.715)
H9: at (0.672, -1.487, -1.878)
H10: at (1.308, -1.831, -0.256)
H11: at (-1.507, 0.962, -0.619)
H12: at (1.276, 0.089, 1.204)

Bonds of each atom but hydrogen, with their lengths:
C1: C2 1.487, H8 1.089, H9 1.088, H10 1.085
C2: C1 1.487, O3 1.323, C4 1.355
O3: C2 1.323, H11 0.985
C4: C2 1.355, N5 1.419, H12 1.072
N5: C4 1.419, O6 1.220, O7 1.247
O6: N5 1.220
O7: N5 1.247

Double bonds: C2=C4, N5=O6

C2=C4 Z: O3 and N5 on the same side

CC(=O)CN(C(=O)O)c1ccc([N+](=O)[O-])cc1

C1: at (3.826, -1.053, 1.331)
C2: at (2.388, -1.096, 0.902)
O3: at (1.599, -1.919, 1.299)
C4: at (1.963, -0.006, -0.077)
N5: at (0.768, -0.337, -0.821)
C6: at (0.926, -1.343, -1.730)
O7: at (1.996, -1.850, -1.979)
O8: at (-0.226, -1.708, -2.321)
C9: at (-0.488, 0.195, -0.430)
C10: at (-1.351, 0.737, -1.383)
C11: at (-2.557, 1.294, -0.990)
C12: at (-2.875, 1.315, 0.360)
N13: at (-4.144, 1.917, 0.779)
O14: at (-4.396, 1.932, 1.975)
O15: at (-4.872, 2.369, -0.093)
C16: at (-2.030, 0.788, 1.324)
C17: at (-0.833, 0.218, 0.921)
H18: at (3.982, -1.711, 2.179)
H19: at (4.127, -0.035, 1.579)
H20: at (4.443, -1.381, 0.493)
H21: at (1.779, 0.910, 0.487)
H22: at (2.780, 0.186, -0.772)
H23: at (0.012, -2.434, -2.908)
H24: at (-1.076, 0.720, -2.426)
H25: at (-3.240, 1.721, -1.706)
H26: at (-2.323, 0.812, 2.362)
H27: at (-0.177, -0.243, 1.645)

Bonds of each atom but hydrogen, with their lengths:
C1: C2 1.501, H18 1.085, H19 1.090, H20 1.091
C2: C1 1.501, O3 1.207, C4 1.526
O3: C2 1.207
C4: C2 1.526, N5 1.446, H21 1.091, H22 1.090
N5: C4 1.446, C6 1.365, C9 1.419
C6: N5 1.365, O7 1.210, O8 1.345
O7: C6 1.210
O8: C6 1.345, H23 0.963
C9: N5 1.419, C10 1.395, C17 1.395
C10: C9 1.395, C11 1.385, H24 1.079
C11: C10 1.385, C12 1.387, H25 1.078
C12: C11 1.387, N13 1.466, C16 1.386
N13: C12 1.466, O14 1.222, O15 1.223
O14: N13 1.222
O15: N13 1.223
C16: C12 1.386, C17 1.386, H26 1.079
C17: C9 1.395, C16 1.386, H27 1.080

Double bonds: C2=O3, C6=O7, N13=O14
Aromatic bonds: C9:C10, C9:C17, C10:C11, C11:C12, C12:C16, C16:C17

CSSCCO

C1: at (0.348, -1.211, -1.865)
S2: at (-1.341, -1.008, -1.246)
S3: at (-1.117, -1.157, 0.771)
C4: at (-0.938, 0.575, 1.297)
C5: at (0.318, 1.230, 0.761)
O6: at (1.489, 0.528, 1.119)
H7: at (0.994, -0.405, -1.528)
H8: at (0.746, -2.173, -1.552)
H9: at (0.274, -1.187, -2.950)
H10: at (-1.826, 1.125, 0.992)
H11: at (-0.909, 0.521, 2.387)
H12: at (0.234, 1.338, -0.325)
H13: at (0.412, 2.228, 1.187)
H14: at (1.320, -0.406, 0.953)

Bonds of each atom but hydrogen, with their lengths:
C1: S2 1.810, H7 1.087, H8 1.087, H9 1.088
S2: C1 1.810, S3 2.035
S3: S2 2.035, C4 1.819
C4: S3 1.819, C5 1.515, H10 1.088, H11 1.092
C5: C4 1.515, O6 1.411, H12 1.095, H13 1.089
O6: C5 1.411, H14 0.964

COCC[C@H](N)OC(F)(F)F

C1: at (0.265, -0.398, 3.021)
O2: at (-0.049, -0.832, 1.717)
C3: at (-1.008, 0.015, 1.111)
C4: at (-1.297, -0.460, -0.298)
C5: at (-0.112, -0.395, -1.244)
N6: at (0.874, -1.361, -0.947)
O7: at (0.381, 1.007, -1.138)
C8: at (0.830, 1.534, -2.269)
F9: at (1.336, 2.732, -2.023)
F10: at (-0.129, 1.676, -3.198)
F11: at (1.794, 0.792, -2.850)
H12: at (0.689, 0.609, 3.008)
H13: at (-0.626, -0.396, 3.656)
H14: at (0.994, -1.093, 3.429)
H15: at (-1.934, -0.001, 1.696)
H16: at (-0.636, 1.044, 1.096)
H17: at (-1.650, -1.490, -0.276)
H18: at (-2.093, 0.166, -0.702)
H19: at (-0.441, -0.518, -2.274)
H20: at (1.131, -1.342, 0.030)
H21: at (1.682, -1.287, -1.544)

Bonds of each atom but hydrogen, with their lengths:
C1: O2 1.410, H12 1.093, H13 1.094, H14 1.087
O2: C1 1.410, C3 1.416
C3: O2 1.416, C4 1.515, H15 1.095, H16 1.094
C4: C3 1.515, C5 1.518, H17 1.089, H18 1.090
C5: C4 1.518, N6 1.412, O7 1.490, H19 1.088
N6: C5 1.412, H20 1.010, H21 1.007
O7: C5 1.490, C8 1.326
C8: O7 1.326, F9 1.324, F10 1.343, F11 1.348
F9: C8 1.324
F10: C8 1.343
F11: C8 1.348

C5 [C@H]: H19, N6, O7 anticlockwise seen from C4